**Bonds broken and formed, computed (isolated molecules, 298.15 K, bond dissociation enthalpies in kcal/mol, ±0.5 kcal/mol)**

C#CCNC(=O)OCF + CCl → C#CCNC(=O)OC + FCCl; broken O-C in C#CCNC(=O)OCF 95.3, C-Cl in CCl 83.6; formed O-C in C#CCNC(=O)OC 88.0, C-Cl in FCCl 84.9; ΔH 178.9 - 172.9 = 6.0 kcal/mol